Reaction enthalpies from bond strengths (computed, isolated molecules, 298.15 K, bond dissociation enthalpies in kJ/mol, from a machine-learned potential, ±2 kJ/mol)

NC(=O)C1CC(=O)N(N)C1 + [H][H] (hydrogen) → N (ammonia) + NN1CC(C=O)CC1=O
Broken: N-C in NC(=O)C1CC(=O)N(N)C1 416, H-H in [H][H] (hydrogen) 435
Formed: N-H in N (ammonia) 449, C-H in NN1CC(C=O)CC1=O 376
ΔH = 851 - 825 = 26 kJ/mol